## Bond strengths, calculated (isolated molecules, 298.15 K, ±0.4 kcal/mol)

### ClCC1CCCCN1

bond	radicals formed	bond dissociation enthalpy (kcal/mol)
C-Cl	[Cl] + [CH2]C1CCCCN1	86.4
C-C	[CH2]Cl + [CH]1CCCCN1	83.6
C-H	Cl[CH]C1CCCCN1 + [H]	99.2
C-H	ClC[C]1CCCCN1 + [H]	89.0
C-H	ClCC1[CH]CCCN1 + [H]	100.8
C-H	ClCC1C[CH]CCN1 + [H]	99.2
C-H	ClCC1CC[CH]CN1 + [H]	100.6
C-H	ClCC1CCC[CH]N1 + [H]	92.2
N-H	ClCC1CCCC[N]1 + [H]	96.0

### CCCC(=O)NCCl

bond	radicals formed	bond dissociation enthalpy (kcal/mol)
C-C	[CH3] + [CH2]CC(=O)NCCl	90.0
C-C	[CH2]C + [CH2]C(=O)NCCl	87.5
C-C	[CH2]CC + O=[C]NCCl	89.5
C-N	CCC[C]=O + [NH]CCl	96.2
C-N	CCCC([NH])=O + [CH2]Cl	94.9
C-Cl	[CH2]NC(=O)CCC + [Cl]	78.4
C-H	[CH2]CCC(=O)NCCl + [H]	101.7
C-H	C[CH]CC(=O)NCCl + [H]	99.3
C-H	CC[CH]C(=O)NCCl + [H]	94.1
N-H	CCCC(=O)[N]CCl + [H]	109.4
C-H	CCCC(=O)N[CH]Cl + [H]	94.9

### C=Cc1ncccc1N

bond	radicals formed	bond dissociation enthalpy (kcal/mol)
C-C	[CH]=C + Nc1[c]nccc1	110.5
C-N	C=Cc1[c]cccn1 + [NH2]	102.8
C-H	[CH]=Cc1ncccc1N + [H]	108.7
C-H	C=[C]c1ncccc1N + [H]	102.7
C-H	C=Cc1n[c]ccc1N + [H]	107.6
C-H	C=Cc1nc[c]cc1N + [H]	113.1
C-H	C=Cc1ncc[c]c1N + [H]	112.5
N-H	C=Cc1ncccc1[NH] + [H]	89.3

### Fc1ncsc1Cl

bond	radicals formed	bond dissociation enthalpy (kcal/mol)
C-F	[F] + Clc1[c]ncs1	127.0
C-Cl	Fc1[c]scn1 + [Cl]	98.2
C-H	Fc1n[c]sc1Cl + [H]	112.1

### ON=CF

bond	radicals formed	bond dissociation enthalpy (kcal/mol)
N-O	[OH] + [N]=CF	65.0
C-F	[CH]=NO + [F]	119.5
O-H	[O]N=CF + [H]	88.5
C-H	ON=[C]F + [H]	111.3

### CC1CC1C1CO1

bond	radicals formed	bond dissociation enthalpy (kcal/mol)
C-C	[CH3] + [CH]1CC1C1CO1	99.2
C-C	CC1[CH]C1 + [CH]1CO1	105.8
C-H	[CH2]C1CC1C1CO1 + [H]	98.6
C-H	C[C]1CC1C1CO1 + [H]	106.2
C-H	CC1[CH]C1C1CO1 + [H]	109.5
C-H	CC1C[C]1C1CO1 + [H]	105.8
C-H	CC1CC1[C]1CO1 + [H]	101.4
C-H	CC1CC1C1[CH]O1 + [H]	104.0

### C#CC1C=CC=CC=C1

bond	radicals formed	bond dissociation enthalpy (kcal/mol)
C-C	[C]#C + [CH]1C=CC=CC=C1	98.1
C-H	[C]#CC1C=CC=CC=C1 + [H]	133.5
C-H	C#C[C]1C=CC=CC=C1 + [H]	69.2
C-H	C#CC1[C]=CC=CC=C1 + [H]	111.3
C-H	C#CC1C=[C]C=CC=C1 + [H]	107.6
C-H	C#CC1C=C[C]=CC=C1 + [H]	108.3

### CCOCCl

bond	radicals formed	bond dissociation enthalpy (kcal/mol)
C-C	[CH3] + [CH2]OCCl	89.4
C-O	[CH2]C + [O]CCl	86.3
C-O	CC[O] + [CH2]Cl	86.7
C-Cl	[CH2]OCC + [Cl]	83.5
C-H	[CH2]COCCl + [H]	102.8
C-H	C[CH]OCCl + [H]	96.6
C-H	CCO[CH]Cl + [H]	96.3